## Bond dissociation enthalpies (calculated, isolated molecules, 298.15 K, from a machine-learned potential, ±0.02 eV)

### CC(=O)c1ccc2nc(C(C)(C)C)[nH]c2c1

| bond | radicals formed | bond dissociation enthalpy (eV) |
| --- | --- | --- |
| C-C | C[C](C)c1nc2ccc(C(C)=O)cc2[nH]1 + methyl radical ([CH3]) | 3.262 |
| C-C | methyl radical ([CH3]) + CC(C)(C)c1nc2ccc([C]=O)cc2[nH]1 | 3.672 |
| C-H | [CH2]C(=O)c1ccc2nc(C(C)(C)C)[nH]c2c1 + hydrogen atom ([H]) | 4.194 |
| N-H | CC(=O)c1ccc2c(c1)[N]C(C(C)(C)C)=N2 + hydrogen atom ([H]) | 4.296 |
| C-C | acetyl radical (C[C]=O) + CC(C)(C)c1nc2cc[c]cc2[nH]1 | 4.314 |
| C-H | [CH2]C(C)(C)c1nc2ccc(C(C)=O)cc2[nH]1 + hydrogen atom ([H]) | 4.413 |
| C-C | CC(=O)c1ccc2n[c][nH]c2c1 + tert-butyl radical (C[C](C)C) | 4.627 |
| C-H | CC(=O)c1[c]cc2nc(C(C)(C)C)[nH]c2c1 + hydrogen atom ([H]) | 4.854 |
| C-H | CC(=O)c1[c]c2[nH]c(C(C)(C)C)nc2cc1 + hydrogen atom ([H]) | 4.892 |
| C-H | CC(=O)c1c[c]c2nc(C(C)(C)C)[nH]c2c1 + hydrogen atom ([H]) | 4.966 |

### CC(O)C(O)C(=O)O

| bond | radicals formed | bond dissociation enthalpy (eV) |
| --- | --- | --- |
| C-C | C[CH]O + O=C(O)[CH]O | 3.200 |
| C-H | CC(O)[C](O)C(=O)O + hydrogen atom ([H]) | 3.756 |
| C-C | methyl radical ([CH3]) + O=C(O)C(O)[CH]O | 3.805 |
| C-C | CC(O)[CH]O + O=[C]O | 3.926 |
| C-O | CC(O)[CH]C(=O)O + hydroxyl radical ([OH]) | 3.963 |
| C-H | C[C](O)C(O)C(=O)O + hydrogen atom ([H]) | 4.078 |
| C-O | C[CH]C(O)C(=O)O + hydroxyl radical ([OH]) | 4.243 |
| C-H | [CH2]C(O)C(O)C(=O)O + hydrogen atom ([H]) | 4.484 |
| O-H | CC([O])C(O)C(=O)O + hydrogen atom ([H]) | 4.699 |
| O-H | CC(O)C([O])C(=O)O + hydrogen atom ([H]) | 4.781 |
| C-O | CC(O)C(O)[C]=O + hydroxyl radical ([OH]) | 4.827 |
| O-H | CC(O)C(O)C([O])=O + hydrogen atom ([H]) | 4.883 |

### Cc1ncn(CN)n1

| bond | radicals formed | bond dissociation enthalpy (eV) |
| --- | --- | --- |
| C-N | [CH2]n1cnc(C)n1 + amino radical ([NH2]) | 3.633 |
| C-N | CC1=N[N]C=N1 + [CH2]N | 3.867 |
| C-H | Cc1ncn([CH]N)n1 + hydrogen atom ([H]) | 3.948 |
| C-H | [CH2]c1ncn(CN)n1 + hydrogen atom ([H]) | 4.039 |
| N-H | Cc1ncn(C[NH])n1 + hydrogen atom ([H]) | 4.477 |
| C-C | methyl radical ([CH3]) + NCn1cn[c]n1 | 4.857 |
| C-H | Cc1n[c]n(CN)n1 + hydrogen atom ([H]) | 5.110 |

### NCCNC(=O)CCO

| bond | radicals formed | bond dissociation enthalpy (eV) |
| --- | --- | --- |
| C-C | [CH2]N + [CH2]NC(=O)CCO | 3.400 |
| C-C | [CH2]C(=O)NCCN + [CH2]O | 3.753 |
| C-N | amino radical ([NH2]) + [CH2]CNC(=O)CCO | 3.828 |
| C-C | NCCN[C]=O + [CH2]CO | 3.946 |
| C-H | N[CH]CNC(=O)CCO + hydrogen atom ([H]) | 3.978 |
| C-H | NC[CH]NC(=O)CCO + hydrogen atom ([H]) | 4.012 |
| C-H | NCCNC(=O)C[CH]O + hydrogen atom ([H]) | 4.063 |
| C-O | [CH2]CC(=O)NCCN + hydroxyl radical ([OH]) | 4.234 |
| C-H | NCCNC(=O)[CH]CO + hydrogen atom ([H]) | 4.234 |
| C-N | [NH]CCN + O=[C]CCO | 4.306 |
| C-N | [CH2]CN + [NH]C(=O)CCO | 4.320 |
| N-H | [NH]CCNC(=O)CCO + hydrogen atom ([H]) | 4.345 |
| N-H | NCC[N]C(=O)CCO + hydrogen atom ([H]) | 4.662 |
| O-H | NCCNC(=O)CC[O] + hydrogen atom ([H]) | 4.716 |

### O=CC1CCC(=O)C(CO)C1

| bond | radicals formed | bond dissociation enthalpy (eV) |
| --- | --- | --- |
| C-C | O=CC1C[CH]C(=O)CC1 + [CH2]O | 3.511 |
| C-C | formyl radical ([CH]=O) + O=C1CC[CH]CC1CO | 3.577 |
| C-H | O=C[C]1CCC(=O)C(CO)C1 + hydrogen atom ([H]) | 3.794 |
| C-H | O=[C]C1CCC(=O)C(CO)C1 + hydrogen atom ([H]) | 3.875 |
| C-H | O=CC1CCC(=O)[C](CO)C1 + hydrogen atom ([H]) | 3.918 |
| C-H | O=CC1C[CH]C(=O)C(CO)C1 + hydrogen atom ([H]) | 4.007 |
| C-H | O=CC1CCC(=O)C([CH]O)C1 + hydrogen atom ([H]) | 4.139 |
| C-O | [CH2]C1CC(C=O)CCC1=O + hydroxyl radical ([OH]) | 4.202 |
| C-H | O=CC1[CH]CC(=O)C(CO)C1 + hydrogen atom ([H]) | 4.288 |
| C-H | O=CC1[CH]C(CO)C(=O)CC1 + hydrogen atom ([H]) | 4.298 |
| O-H | [O]CC1CC(C=O)CCC1=O + hydrogen atom ([H]) | 4.641 |

### CS(=O)C1CC2CCCC1C2

| bond | radicals formed | bond dissociation enthalpy (eV) |
| --- | --- | --- |
| C-S | C[S]=O + [CH]1CC2CCCC1C2 | 2.359 |
| C-S | methyl radical ([CH3]) + O=[S]C1CC2CCCC1C2 | 2.361 |
| C-H | CS(=O)[C]1CC2CCCC1C2 + hydrogen atom ([H]) | 4.194 |
| C-H | CS(=O)C1[CH]C2CCCC1C2 + hydrogen atom ([H]) | 4.207 |
| C-H | CS(=O)C1CC2C[CH]CC1C2 + hydrogen atom ([H]) | 4.216 |
| C-H | CS(=O)C1CC2CC[CH]C1C2 + hydrogen atom ([H]) | 4.303 |
| C-H | [CH2]S(=O)C1CC2CCCC1C2 + hydrogen atom ([H]) | 4.371 |
| C-H | CS(=O)C1CC2[CH]CCC1C2 + hydrogen atom ([H]) | 4.374 |
| C-H | CS(=O)C1CC2[CH]C1CCC2 + hydrogen atom ([H]) | 4.453 |
| C-H | CS(=O)C1CC2CCC[C]1C2 + hydrogen atom ([H]) | 4.454 |
| C-H | CS(=O)C1C[C]2CCCC1C2 + hydrogen atom ([H]) | 4.467 |